Bond strengths of CS(=O)(=O)[SiH2]OCS (calculated, gas phase, 298.15 K, ±0.02 eV):

| bond | radicals formed | bond dissociation enthalpy (eV) |
| --- | --- | --- |
| C-S | [CH3] (methyl radical) + O=[S](=O)[SiH2]OCS | 2.794 |
| S-Si | C[S](=O)=O + [SiH2]OCS | 2.965 |
| O-Si | CS(=O)(=O)[SiH2] + [O]CS | 5.040 |
| C-O | CS(=O)(=O)[SiH2][O] + [CH2]S | 3.804 |
| C-S | [CH2]O[SiH2]S(C)(=O)=O + [SH] (sulfanyl radical) | 3.248 |
| C-H | [CH2]S(=O)(=O)[SiH2]OCS + [H] (hydrogen atom) | 4.520 |
| Si-H | CS(=O)(=O)[SiH]OCS + [H] (hydrogen atom) | 3.965 |
| C-H | CS(=O)(=O)[SiH2]O[CH]S + [H] (hydrogen atom) | 4.116 |
| S-H | CS(=O)(=O)[SiH2]OC[S] + [H] (hydrogen atom) | 3.815 |